One bond to hydrogen stretched or pressed, calculated positions (Å) and forces (eV/Å, ±0.009). Atoms in the order of the SMILES, hydrogens last

molecule	bond	relaxed length (Å)	length (Å)	force on H, away from its neighbour (eV/Å)	energy above the relaxed shape (eV)
C=C[C@H](O/C=C\C(N)=O)P(C)C	C12–H25	1.090	1.200	-2.672	0.163

## C=C[C@H](O/C=C\C(N)=O)P(C)C

atom x y z Fx Fy Fz
C1 -0.462 1.851 2.431 0.000 0.016 0.045
C2 -0.719 1.440 1.191 -0.013 -0.026 -0.055
C3 -0.266 0.126 0.649 0.011 0.016 0.051
O4 0.415 0.293 -0.607 -0.003 -0.004 -0.012
C5 1.643 0.868 -0.526 0.008 -0.001 -0.018
C6 2.388 1.173 -1.593 -0.016 -0.002 0.011
C7 2.060 1.003 -3.028 -0.049 -0.011 0.018
N8 0.855 0.450 -3.330 0.044 0.008 -0.023
O9 2.855 1.344 -3.888 0.023 0.002 -0.028
P10 -1.694 -1.005 0.258 -0.053 -0.074 -0.030
C11 -0.719 -2.528 -0.057 -0.019 -0.003 -0.002
C12 -2.231 -1.335 1.980 -1.590 -1.798 -0.041
H13 0.122 1.246 3.113 0.003 0.000 0.001
H14 -0.833 2.796 2.799 0.005 -0.005 -0.003
H15 -1.300 2.054 0.512 0.002 -0.001 0.004
H16 0.410 -0.368 1.358 0.000 0.004 -0.005
H17 1.997 1.063 0.479 0.003 0.006 0.016
H18 3.357 1.611 -1.412 0.007 0.001 0.003
H19 0.177 0.261 -2.617 -0.023 -0.003 0.021
H20 0.603 0.407 -4.300 0.003 0.002 0.002
H21 -1.402 -3.366 -0.191 0.002 0.011 0.004
H22 -0.039 -2.754 0.766 0.005 -0.002 0.011
H23 -0.144 -2.408 -0.973 0.008 0.004 -0.015
H24 -1.399 -1.621 2.626 -0.058 -0.079 -0.005
H25 -3.030 -2.230 1.964 1.778 1.994 0.044
H26 -2.718 -0.455 2.394 -0.080 -0.055 0.006